# Conformers of O=C[C@]1([C@@H](NO)O[C@@H]2C[C@@H](C(=O)O)C2)CCCSC1, calculated (isolated molecules, atoms numbered as in the SMILES, hydrogens last, from a machine-learned potential, ±0.4 kJ/mol)

conformer,shape,ΔE (kJ/mol)
1,O1-C2-C3-C4 -66°; C2-C3-C4-N5 -179°; C3-C4-N5-O6 -162°; C4-N5-O6-H23 126°; C3-C4-O7-C8 159°; C2 on C3 axial; C4 on C3 equatorial,0.00
2,O1-C2-C3-C4 59°; C2-C3-C4-N5 36°; C3-C4-N5-O6 41°; C4-N5-O6-H23 119°; C3-C4-O7-C8 160°; C2 on C3 axial; C4 on C3 equatorial,2.22
3,O1-C2-C3-C4 -63°; C2-C3-C4-N5 -179°; C3-C4-N5-O6 -166°; C4-N5-O6-H23 125°; C3-C4-O7-C8 133°; C2 on C3 axial; C4 on C3 equatorial,8.81
4,O1-C2-C3-C4 55°; C2-C3-C4-N5 35°; C3-C4-N5-O6 41°; C4-N5-O6-H23 127°; C3-C4-O7-C8 168°; C2 on C3 axial; C4 on C3 equatorial,9.10
5,O1-C2-C3-C4 1°; C2-C3-C4-N5 64°; C3-C4-N5-O6 -173°; C4-N5-O6-H23 -121°; C3-C4-O7-C8 140°; hydrogen bond N5-H···O1 2.19 Å,19.51